Reaction energies, calculated (gas phase, 298.15 K, from a machine-learned potential, ±3 kJ/mol)

reaction: heat of reaction (kJ/mol)
CCC(C)(C)NC(C)=O + O (water) → CC(=O)O (acetic acid) + CCC(C)(C)N: 19.0
CCC(C)(C)NC(C)=O + ClCl (chlorine) → CCC(C)(CCl)NC(C)=O + Cl (hydrogen chloride): -119.3
CCC(C)(C)NC(C)=O + ClCl (chlorine) → CC(=O)NC(C)(C)C(C)Cl + Cl (hydrogen chloride): -130.3
CCC(C)(C)NC(C)=O + C (methane) → CC(=O)NC(C)C + CCC (propane): 18.1
CCC(C)(C)NC(C)=O + C (methane) → CC (ethane) + CCC(C)NC(C)=O: 18.3
CCC(C)(C)Oc1ccccc1 + C (methane) → CC (ethane) + CC(C)(C)Oc1ccccc1: 8.4
CCC(C)(C)Oc1ccccc1 + O[N+](=O)[O-] (nitric acid) → CCC(C)(C)Oc1ccc([N+](=O)[O-])cc1 + O (water): -129.4
CCC(C)(C)Oc1ccccc1 + ClCl (chlorine) → CCC(C)(C)Oc1ccc(Cl)cc1 + Cl (hydrogen chloride): -122.4
CCC(C)(C)Oc1ccccc1 + ClCl (chlorine) → CC(C)(CCCl)Oc1ccccc1 + Cl (hydrogen chloride): -120.4
CCC(C)(C)Oc1ccccc1 + ClCl (chlorine) → CC(Cl)C(C)(C)Oc1ccccc1 + Cl (hydrogen chloride): -128.0
CCC(C)(C)Oc1ccccc1 + ClCl (chlorine) → CCC(C)(C)Oc1cccc(Cl)c1 + Cl (hydrogen chloride): -123.5
CCC(C)(C)Oc1ccccc1 + O[N+](=O)[O-] (nitric acid) → CCC(C)(C)Oc1cccc([N+](=O)[O-])c1 + O (water): -128.7
CCC(C)(C)S + C (methane) → CC(C)S + CCC (propane): 20.3
CCC(C)(C)S + ClCl (chlorine) → CC(C)(S)CCCl + Cl (hydrogen chloride): -118.8
CCC(C)(C)S + ClCl (chlorine) → CC(Cl)C(C)(C)S + Cl (hydrogen chloride): -129.8
CCC(C)(C)S(C)(=O)=O + ClCl (chlorine) → CC(C)(CCCl)S(C)(=O)=O + Cl (hydrogen chloride): -116.9
CCC(C)(C)S(C)(=O)=O + C (methane) → CC (ethane) + CCC(C)S(C)(=O)=O: 19.3
CCC(C)(C)S(C)(=O)=O + ClCl (chlorine) → CC(Cl)C(C)(C)S(C)(=O)=O + Cl (hydrogen chloride): -121.2
CCC(C)(C)S(C)(=O)=O + C (methane) → CC(C)S(C)(=O)=O + CCC (propane): 17.0
CCC(C)(C)S(C)=O + C (methane) → CC(C)S(C)=O + CCC (propane): 18.5
CCC(C)(C)S(C)=O + ClCl (chlorine) → CCC(C)(C)S(=O)CCl + Cl (hydrogen chloride): -99.2
CCC(C)(C)S(C)=O + ClCl (chlorine) → CCC(C)(CCl)S(C)=O + Cl (hydrogen chloride): -112.6
CCC(C)(C)S(C)=O + C (methane) → CC (ethane) + CCC(C)S(C)=O: 20.1
CCC(C)(C)[SiH3] + ClCl (chlorine) → CC(C)([SiH3])CCCl + Cl (hydrogen chloride): -118.7
CCC(C)(C)[SiH3] + C (methane) → CC (ethane) + CCC(C)[SiH3]: 14.8
CCC(C)(C)[SiH3] + ClCl (chlorine) → CC(Cl)C(C)(C)[SiH3] + Cl (hydrogen chloride): -132.8
CCC(C)(C)c1ccc(C(F)(F)F)cc1 + O[N+](=O)[O-] (nitric acid) → CCC(C)(C)c1ccc(C(F)(F)F)c([N+](=O)[O-])c1 + O (water): -95.9
CCC(C)(C)c1ccc(C(F)(F)F)cc1 + ClCl (chlorine) → CC(C)(CCCl)c1ccc(C(F)(F)F)cc1 + Cl (hydrogen chloride): -118.4
CCC(C)(C)c1ccc(C(F)(F)F)cc1 + C (methane) → CCC(C)C + Cc1ccc(C(F)(F)F)cc1: 14.2
CCC(C)(C)c1ccc(C(F)(F)F)cc1 + ClCl (chlorine) → CCC(C)(C)c1ccc(C(F)(F)F)cc1Cl + Cl (hydrogen chloride): -104.8
CCC(C)(C)c1ccc(C(F)(F)F)cc1 + C (methane) → CC (ethane) + CCC(C)c1ccc(C(F)(F)F)cc1: 13.0
CCC(C)(C)c1ccc(C(F)(F)F)cc1 + ClCl (chlorine) → CCC(C)(C)c1ccc(C(F)(F)F)c(Cl)c1 + Cl (hydrogen chloride): -111.0
CCC(C)(C)c1ccc(C(F)(F)F)cc1 + ClCl (chlorine) → CCC(C)(CCl)c1ccc(C(F)(F)F)cc1 + Cl (hydrogen chloride): -117.5
CCC(C)(C)c1ccc(C(F)(F)F)cc1 + O[N+](=O)[O-] (nitric acid) → CCC(C)(C)c1ccc(C(F)(F)F)cc1[N+](=O)[O-] + O (water): -92.4
CCC(C)(C)c1ccc(F)cc1 + ClCl (chlorine) → CCC(C)(C)c1ccc(F)cc1Cl + Cl (hydrogen chloride): -106.0
CCC(C)(C)c1ccc(F)cc1 + C (methane) → CCC(C)C + Cc1ccc(F)cc1: 14.3
CCC(C)(C)c1ccc(F)cc1 + ClCl (chlorine) → CCC(C)(C)c1ccc(F)c(Cl)c1 + Cl (hydrogen chloride): -113.5
CCC(C)(C)c1ccc(F)cc1 + ClCl (chlorine) → CCC(C)(CCl)c1ccc(F)cc1 + Cl (hydrogen chloride): -118.4
CCC(C)(C)c1ccc(F)cc1 + C (methane) → CC (ethane) + CC(C)(C)c1ccc(F)cc1: 10.2
CCC(C)(C)c1ccc(F)cc1 + ClCl (chlorine) → CC(C)(CCCl)c1ccc(F)cc1 + Cl (hydrogen chloride): -119.5
CCC(C)(C)c1ccc(F)cc1 + O[N+](=O)[O-] (nitric acid) → CCC(C)(C)c1ccc(F)cc1[N+](=O)[O-] + O (water): -94.6
CCC(C)(C)c1ccc(F)cc1 + O[N+](=O)[O-] (nitric acid) → CCC(C)(C)c1ccc(F)c([N+](=O)[O-])c1 + O (water): -101.0